Reaction enthalpies from bond strengths (computed, gas phase, 298.15 K, bond dissociation enthalpies in kJ/mol, from a machine-learned potential, ±2 kJ/mol):

COCC(C)=O + N (ammonia) -> CN (methylamine) + CC(=O)CO: ΔH -7.5 kJ/mol
  broken: C-O in COCC(C)=O 347.2, N-H in N (ammonia) 448.6
  formed: C-N in CN (methylamine) 352.4, O-H in CC(=O)CO 450.9

ON=CC1NCCS1 + OO (hydrogen peroxide) -> OC=NO + OC1NCCS1: ΔH -270.9 kJ/mol
  broken: C-C in ON=CC1NCCS1 366.8, O-O in OO (hydrogen peroxide) 209.5
  formed: C-O in OC=NO 466.2, C-O in OC1NCCS1 381.0

O=C(O)CC=CCF + ClCl (chlorine) -> O=C(O)CCl + FCC=CCl: ΔH -64.9 kJ/mol
  broken: C-C in O=C(O)CC=CCF 407.4, Cl-Cl in ClCl (chlorine) 242.0
  formed: C-Cl in O=C(O)CCl 317.5, C-Cl in FCC=CCl 396.8